Tautomeric equilibria (computed, gas phase, 298.15 K, machine-learned potential, ±0.5 kcal/mol)

tautomer A	tautomer B	ΔH (A to B) (kcal/mol)	ΔG (A to B) (kcal/mol)
COC(=O)C(CO)CSC	COC(O)=C(CO)CSC	23.4	22.9